Computed electron affinities of radicals (gas phase, 298.15 K, machine-learned potential, ±0.5 kcal/mol):

{"radical": "[CH2]C(=O)NC1CCCO1", "anion": "[CH2-]C(=O)NC1CCCO1", "electron_affinity_kcal_per_mol": 38.5}
{"radical": "CC(=O)[N]C1CCCO1", "anion": "CC(=O)[N-]C1CCCO1", "electron_affinity_kcal_per_mol": 65.3}
{"radical": "[CH2]S(=O)(=O)C1CCCO1", "anion": "[CH2-]S(=O)(=O)C1CCCO1", "electron_affinity_kcal_per_mol": 52.1}
{"radical": "CS(=O)(=O)[C]1CCCO1", "anion": "CS(=O)(=O)[C-]1CCCO1", "electron_affinity_kcal_per_mol": 34.7}
{"radical": "[CH2]S(=O)C1CCCO1", "anion": "[CH2-]S(=O)C1CCCO1", "electron_affinity_kcal_per_mol": 42.0}
{"radical": "CS(=O)[C]1CCCO1", "anion": "CS(=O)[C-]1CCCO1", "electron_affinity_kcal_per_mol": 29.6}
{"radical": "N#C[CH]C1CCCO1", "anion": "N#C[CH-]C1CCCO1", "electron_affinity_kcal_per_mol": 41.5}
{"radical": "[NH]C(=O)C1CCCO1", "anion": "[NH-]C(=O)C1CCCO1", "electron_affinity_kcal_per_mol": 68.9}
{"radical": "NC(=O)[C]1CCCO1", "anion": "NC(=O)[C-]1CCCO1", "electron_affinity_kcal_per_mol": 19.9}
{"radical": "[O]C(=O)CC1CCCO1", "anion": "O=C([O-])CC1CCCO1", "electron_affinity_kcal_per_mol": 81.1}
{"radical": "O=C(O)[CH]C1CCCO1", "anion": "O=C(O)[CH-]C1CCCO1", "electron_affinity_kcal_per_mol": 46.0}